Tautomeric equilibria (computed, isolated molecules, 298.15 K, machine-learned potential, ±0.5 kcal/mol)

tautomer A: tautomer B | ΔH (A to B) (kcal/mol) | ΔG (A to B) (kcal/mol) | B at equilibrium (%)
- COC(=O)N(OC(C)=O)C(=O)O: C=C(O)ON(C(=O)O)C(=O)OC | 24.7 | 25.8 | <1
- CON(CC(=O)O)C(=O)O: CON(C=C(O)O)C(=O)O | 19.4 | 20.0 | <1
- COc1ccc(NC(=O)O)cc1: COc1ccc(N=C(O)O)cc1 | 17.7 | 17.8 | <1
- CS(=O)(=O)NC(=O)O: CS(=O)(=O)N=C(O)O | 6.7 | 7.4 | <1
- CS(=O)NC(=O)O: CS(=O)N=C(O)O | 5.9 | 6.7 | <1
- Cc1ccc(NC(=O)O)cc1: Cc1ccc(N=C(O)O)cc1 | 17.8 | 17.8 | <1